Computed reaction thermochemistry (isolated molecules, 298.15 K, ±0.8 kcal/mol):

reaction: type, ΔH (kcal/mol), Gibbs energy of reaction (kcal/mol)
- CSc1ncccc1C#N + O[N+](=O)[O-] (nitric acid) ⇌ CSc1nccc([N+](=O)[O-])c1C#N + O (water): nitration of the aromatic ring with nitric acid, -21.6, -20.1
- CSc1ncccc1C#N + ClCl (chlorine) ⇌ N#Cc1cccnc1SCCl + Cl (hydrogen chloride): chlorination of a saturated carbon, -25.3, -24.5
- CSc1ncccc1C(C)(C)C + OO (hydrogen peroxide) ⇌ CS(=O)c1ncccc1C(C)(C)C + O (water): oxidation of the sulfur atom with hydrogen peroxide, -45.1, -43.3
- CSc1ncccc1C(C)(C)C + ClCl (chlorine) ⇌ CSc1nc(Cl)ccc1C(C)(C)C + Cl (hydrogen chloride): chlorination of the aromatic ring, -31.2, -30.7
- CSc1ncccc1C1CC1 + O[N+](=O)[O-] (nitric acid) ⇌ CSc1ncc([N+](=O)[O-])cc1C1CC1 + O (water): nitration of the aromatic ring with nitric acid, -29.8, -28.4
- CSc1ncccc1C1CC1 + OO (hydrogen peroxide) ⇌ CS(=O)c1ncccc1C1CC1 + O (water): oxidation of the sulfur atom with hydrogen peroxide, -45.2, -43.6
- CSc1ncccc1O + ClCl (chlorine) ⇌ CSc1nccc(Cl)c1O + Cl (hydrogen chloride): chlorination of the aromatic ring, -28.9, -28.1
- CSc1ncccc1O + OO (hydrogen peroxide) ⇌ CS(=O)c1ncccc1O + O (water): oxidation of the sulfur atom with hydrogen peroxide, -53.5, -51.3
- C[Si](C)(C)c1cccnc1 (3-trimethylsilylpyridine) + ClCl (chlorine) ⇌ C[Si](C)(CCl)c1cccnc1 + Cl (hydrogen chloride): chlorination of a saturated carbon, -25.5, -25.1
- C[Si](C)(C)c1cccnc1 (3-trimethylsilylpyridine) + ClCl (chlorine) ⇌ C[Si](C)(C)c1cnccc1Cl + Cl (hydrogen chloride): chlorination of the aromatic ring, -30.5, -29.6
- C[Si](C)(C)c1ncccc1CC#N + C (methane) ⇌ C#N (hydrogen cyanide) + CCc1cccnc1[Si](C)(C)C: exchange of groups with methane, 8.2, 7.6
- C[Si](C)(C)c1ncccc1CC#N + ClCl (chlorine) ⇌ C[Si](C)(C)c1ncccc1C(Cl)C#N + Cl (hydrogen chloride): chlorination of a saturated carbon, -23.2, -23.0
- Cc1ccc(-c2ccccn2)cc1 (2-(4-methylphenyl)pyridine) + O[N+](=O)[O-] (nitric acid) ⇌ Cc1ccc(-c2ccc([N+](=O)[O-])cn2)cc1 + O (water): nitration of the aromatic ring with nitric acid, -29.1, -27.6
- Cc1ccc(-c2ccccn2)cc1 (2-(4-methylphenyl)pyridine) + ClCl (chlorine) ⇌ ClCc1ccc(-c2ccccn2)cc1 + Cl (hydrogen chloride): chlorination of a saturated carbon, -27.2, -26.1
- Cc1ccc(-c2cccnc2)cc1 (3-(4-methylphenyl)pyridine) + ClCl (chlorine) ⇌ ClCc1ccc(-c2cccnc2)cc1 + Cl (hydrogen chloride): chlorination of a saturated carbon, -27.1, -26.0
- Cc1ccc(-c2cccnc2)cc1 (3-(4-methylphenyl)pyridine) + O[N+](=O)[O-] (nitric acid) ⇌ Cc1ccc(-c2cnccc2[N+](=O)[O-])cc1 + O (water): nitration of the aromatic ring with nitric acid, -24.6, -23.3